**Geometry, computed (isolated molecules, Å, at the energy minimum)**

25
C10H11NO3
C -0.15 0.13 0.37
H 0.36 2.19 0.59
C 2.18 1.16 0.68
H -0.19 -3.25 0.71
C 2.34 2.39 -1.25
O 1.29 0.45 -2.11
H 2.96 2.25 -2.13
C -0.57 -2.24 0.63
H -3.73 -2.84 1.21
O 2.55 0.59 1.67
O 3.04 1.84 -0.13
H 0.62 -0.20 -1.89
H 0.24 2.21 -1.80
C -1.53 0.35 0.44
C 1.04 1.61 -1.35
C 0.31 -1.18 0.47
C -1.95 -2.01 0.70
H 2.16 3.45 -1.07
C 0.77 1.29 0.12
N -2.84 -3.08 0.81
C -2.42 -0.70 0.60
H -1.91 1.36 0.37
H 1.37 -1.38 0.44
H -2.45 -3.90 1.24
H -3.48 -0.50 0.65
SMILES: Nc1ccc([C@H]2C(=O)OC[C@H]2O)cc1

25
C10H11NO3
H -1.20 1.74 0.69
C -0.92 1.12 -0.17
O -1.91 2.26 -1.97
H 0.88 -0.09 -1.84
C 0.51 -0.07 1.52
C 1.54 -0.93 1.86
H -1.91 -0.42 -1.29
H -3.49 2.09 -0.64
C 1.05 -0.33 -0.80
H -3.60 1.11 -2.12
C -0.72 2.08 -1.33
C -2.19 0.38 -0.60
N 3.34 -2.42 1.20
H -2.52 -0.84 0.86
H 1.73 -1.16 2.90
C -2.93 1.47 -1.34
H 2.69 -1.63 -1.24
O 0.28 2.62 -1.69
C 2.08 -1.19 -0.47
O -2.98 -0.10 0.46
H 4.08 -2.49 0.52
H 3.71 -2.31 2.13
C 2.34 -1.51 0.87
H -0.09 0.38 2.30
C 0.24 0.25 0.18
SMILES: Nc1ccc([C@H]2C(=O)OC[C@@H]2O)cc1

17
C6H8O2S
H 2.17 -0.78 -2.00
H 1.24 -2.29 -1.83
S -1.65 2.66 -0.29
H -0.82 1.58 2.30
H -1.67 -1.05 0.87
H -1.76 -0.69 2.68
H 1.98 -1.50 -0.41
C -0.74 0.86 1.49
O -0.88 -1.03 -1.25
C 0.43 0.91 -0.75
C 0.23 -0.55 -1.13
H 0.47 1.49 -1.67
C 1.48 -1.34 -1.37
O 0.11 -0.26 1.75
C -0.66 1.45 0.13
C -1.31 -0.48 1.72
H 1.38 1.01 -0.24
SMILES: CC(=O)CC(=S)[C@H]1CO1